# Calculated conformers (isolated molecules, atoms numbered as in the SMILES, hydrogens last, machine-learned potential, ±0.004 eV)

## OCCC/C(CCO)=N/O

| conformer | shape | relative energy (eV) |
| --- | --- | --- |
| 1 | H11-O1-C2-C3 -64°; O1-C2-C3-C4 -49°; C2-C3-C4-C5 -57°; C3-C4-C5-C6 150°; C4-C5-C6-C7 -90°; hydrogen bond O8-H···O1 1.95 Å | 0.000 |
| 2 | H11-O1-C2-C3 -85°; O1-C2-C3-C4 72°; C2-C3-C4-C5 -58°; C3-C4-C5-C6 -86°; C4-C5-C6-C7 56°; hydrogen bond O1-H···N9 2.24 Å; hydrogen bond O8-H···O1 1.95 Å | 0.033 |
| 3 | H11-O1-C2-C3 -73°; O1-C2-C3-C4 71°; C2-C3-C4-C5 -69°; C3-C4-C5-C6 -74°; C4-C5-C6-C7 -91°; hydrogen bond O1-H···N9 2.30 Å; hydrogen bond O8-H···O10 2.02 Å | 0.083 |
| 4 | H11-O1-C2-C3 179°; O1-C2-C3-C4 -64°; C2-C3-C4-C5 172°; C3-C4-C5-C6 -77°; C4-C5-C6-C7 -94°; hydrogen bond O8-H···O10 1.96 Å | 0.109 |
| 5 | H11-O1-C2-C3 50°; O1-C2-C3-C4 65°; C2-C3-C4-C5 -70°; C3-C4-C5-C6 -63°; C4-C5-C6-C7 112°; hydrogen bond O1-H···O8 1.91 Å | 0.113 |

## C[S@](=O)c1ccc(-c2ccccc2)[nH]1

| conformer | shape | relative energy (eV) |
| --- | --- | --- |
| 1 | C1-S2-C4-C5 -82°; C6-C7-C8-C9 159° | 0.000 |
| 2 | C1-S2-C4-C5 -78°; C6-C7-C8-C9 -156° | 0.001 |